Molecules in contact, computed (isolated molecules, best geometry found, against the relaxed molecules far apart, ±0.1 kcal/mol):

| pair | interaction energy (kcal/mol) |
| --- | --- |
| CC(=O)CCl with C#N | -4.7 |

13
CC(=O)CCl and C#N, interaction energy -4.7 kcal/mol
C 0.50 -1.61 0.24
C 0.30 -0.20 0.72
O 1.21 0.52 1.05
C -1.14 0.27 0.68
Cl -1.34 1.97 1.10
H 0.41 -1.62 -0.84
H 1.50 -1.95 0.52
H -0.25 -2.28 0.65
H -1.54 0.11 -0.32
H -1.73 -0.33 1.38
C 0.71 1.73 -1.72
N 0.20 0.92 -2.36
H 1.17 2.46 -1.09